Bonds broken and formed (computed, isolated molecules, 298.15 K, bond dissociation enthalpies in kJ/mol, ±2 kJ/mol)

C=CC1CC(C(=O)O)CO1 + BrBr (bromine) → C=CC1CC(Br)CO1 + O=C(O)Br
Broken: C-C in C=CC1CC(C(=O)O)CO1 376.6, Br-Br in BrBr (bromine) 192.5
Formed: C-Br in C=CC1CC(Br)CO1 288.7, C-Br in O=C(O)Br 287.7
ΔH = 569.1 - 576.4 = -7.3 kJ/mol

CSCC=Cc1cccc(C(N)=O)c1 + [H][H] (hydrogen) → NC(=O)c1ccccc1 (carbamoylbenzene) + C=CCSC
Broken: C-C in CSCC=Cc1cccc(C(N)=O)c1 491.4, H-H in [H][H] (hydrogen) 435.4
Formed: C-H in NC(=O)c1ccccc1 (carbamoylbenzene) 472.2, C-H in C=CCSC 466.0
ΔH = 926.8 - 938.2 = -11.4 kJ/mol

CCCNC(=O)CO[N+](=O)[O-] + OO (hydrogen peroxide) → O=C(O)CO[N+](=O)[O-] + CCCNO
Broken: C-N in CCCNC(=O)CO[N+](=O)[O-] 417.3, O-O in OO (hydrogen peroxide) 209.5
Formed: C-O in O=C(O)CO[N+](=O)[O-] 458.6, N-O in CCCNO 262.8
ΔH = 626.8 - 721.4 = -94.6 kJ/mol